Calculated positions (Å), relaxed positions (Å), forces (eV/Å, ±0.009) and work on the way back, half of force times distance (eV), a distorted molecule. Atoms in the order of the SMILES, hydrogens last

C#CCC(=O)OC(=O)CC(N)=O

{"atoms": ["C", "C", "C", "C", "O", "O", "C", "O", "C", "C", "N", "O", "H", "H", "H", "H", "H", "H", "H"],
 "positions": [[-3.226, 0.166, -2.788], [-2.64, -0.11, -1.745], [-2.147, -0.607, -0.462], [-0.714, -0.848, -0.555], [0.132, -0.677, -1.415], [-0.307, -1.514, 0.63], [1.086, -1.395, 1.125], [1.355, -2.18, 1.848], [1.92, -0.278, 0.67], [1.256, 1.089, 1.04], [2.139, 2.093, 1.15], [0.095, 1.238, 0.98], [-3.447, 0.602, -3.77], [-2.653, -1.478, -0.101], [-2.298, 0.158, 0.315], [2.798, -0.417, 1.213], [2.074, -0.368, -0.381], [1.766, 3.06, 1.292], [3.036, 1.915, 1.099]],
 "relaxed_positions": [[-3.159, 0.221, -2.79], [-2.689, -0.149, -1.746], [-2.133, -0.601, -0.48], [-0.661, -0.908, -0.551], [0.081, -0.71, -1.463], [-0.286, -1.531, 0.619], [0.996, -1.461, 1.108], [1.35, -2.294, 1.885], [1.861, -0.296, 0.694], [1.225, 1.062, 0.949], [2.117, 2.061, 1.144], [0.023, 1.245, 0.96], [-3.566, 0.55, -3.713], [-2.648, -1.49, -0.118], [-2.237, 0.165, 0.291], [2.792, -0.402, 1.244], [2.063, -0.364, -0.373], [1.765, 2.996, 1.24], [3.105, 1.907, 1.102]],
 "forces": [[1.196, 0.415, 0.409], [-1.736, 0.005, -1.489], [-0.687, 1.687, -0.654], [4.3, -1.76, 1.132], [-2.174, 0.362, 0.48], [0.392, 1.235, -0.738], [-4.914, 5.155, -6.493], [2.987, -7.021, 6.807], [-1.277, 1.312, 0.537], [3.022, -1.225, -1.932], [-5.182, 2.665, 0.943], [-3.668, 0.562, 0.544], [-0.014, -0.608, 1.09], [-0.231, -0.632, -0.043], [0.203, -0.148, -0.161], [1.725, -0.043, 0.658], [0.095, 0.316, -0.682], [0.742, -1.59, -0.248], [5.22, -0.685, -0.162]],
 "work": [[0.051], [0.043], [0.006], [0.169], [0.038], [-0.002], [0.106], [0.519], [0.032], [0.058], [0.012], [0.129], [0.048], [0.004], [0.008], [0.005], [-0.003], [0.057], [0.183]]}

Sum of the work: 1.460 eV. Energy above the relaxed shape: 1.407 eV